**Bond dissociation enthalpy by substituent, calculated (isolated molecules, 298.15 K, machine-learned potential, ±0.02 eV)**

substituent: molecule; product; bond dissociation enthalpy (eV)
methylthio: CSC(N)CCC(=O)O; CSC([NH])CCC(=O)O + [H]; 4.329
4-cyanophenyl: N#Cc1ccc(C(N)CCC(=O)O)cc1; N#Cc1ccc(C([NH])CCC(=O)O)cc1 + [H]; 4.400
methyl: CC(N)CCC(=O)O; CC([NH])CCC(=O)O + [H]; 4.317
4-(trifluoromethyl)phenyl: NC(CCC(=O)O)c1ccc(C(F)(F)F)cc1; [NH]C(CCC(=O)O)c1ccc(C(F)(F)F)cc1 + [H]; 4.404
H: NCCCC(=O)O; [NH]CCCC(=O)O + [H]; 4.340

ethynyl: C#Cc1cc2cccc(S)c2[nH]1; C#Cc1[c]c2cccc(S)c2[nH]1 + [H]; 5.224
bromo: Sc1cccc2cc(Br)[nH]c12; Sc1cccc2[c]c(Br)[nH]c12 + [H]; 5.244
methoxy: COc1cc2cccc(S)c2[nH]1; COc1[c]c2cccc(S)c2[nH]1 + [H]; 5.224
methoxycarbonyl: COC(=O)c1cc2cccc(S)c2[nH]1; COC(=O)c1[c]c2cccc(S)c2[nH]1 + [H]; 5.227
acetamido: CC(=O)Nc1cc2cccc(S)c2[nH]1; CC(=O)Nc1[c]c2cccc(S)c2[nH]1 + [H]; 5.219

benzyl: CC(=O)Cc1ccc(Cc2ccccc2)s1; CC(=O)Cc1[c]cc(Cc2ccccc2)s1 + [H]; 4.990
hydroxymethyl: CC(=O)Cc1ccc(CO)s1; CC(=O)Cc1[c]cc(CO)s1 + [H]; 4.998
H: 2-(2-oxopropyl)thiophene (CC(=O)Cc1cccs1); CC(=O)Cc1[c]ccs1 + [H]; 5.004
aminomethyl: CC(=O)Cc1ccc(CN)s1; CC(=O)Cc1[c]cc(CN)s1 + [H]; 4.993
amino: CC(=O)Cc1ccc(N)s1; CC(=O)Cc1[c]cc(N)s1 + [H]; 4.982